# Computed bond strengths of C=CC1CC1Br (isolated molecules, 298.15 K, from a machine-learned potential, ±1.8 kJ/mol)

bond: radicals formed | bond dissociation enthalpy (kJ/mol)
C-Br: C=CC1[CH]C1 + [Br] (bromine atom) | 319.8
C-H: C=C[C]1CC1Br + [H] (hydrogen atom) | 394.7
C-H: C=CC1C[C]1Br + [H] (hydrogen atom) | 441.2
C-H: C=[C]C1CC1Br + [H] (hydrogen atom) | 448.2
C-H: C=CC1[CH]C1Br + [H] (hydrogen atom) | 450.0
C-C: [CH]=C (vinyl radical) + BrC1[CH]C1 | 454.8
C-H: [CH]=CC1CC1Br + [H] (hydrogen atom) | 465.1